# Calculated reaction enthalpies from bond strengths (gas phase, 298.15 K, bond dissociation enthalpies in kcal/mol, ±0.5 kcal/mol)

O=C(O)c1ccc2cc(Cl)oc2c1 + hydrogen chloride (Cl) -> O=C(O)Cl + Clc1cc2ccccc2o1; broken C-C in O=C(O)c1ccc2cc(Cl)oc2c1 107.6, Cl-H in hydrogen chloride (Cl) 103.0; formed C-Cl in O=C(O)Cl 84.1, C-H in Clc1cc2ccccc2o1 113.2; ΔH 210.6 - 197.3 = 13.3 kcal/mol

CC(C)CC[N+](C)(C)[O-] + water (O) -> methanol (CO) + CCCC[N+](C)(C)[O-]; broken C-C in CC(C)CC[N+](C)(C)[O-] 88.1, O-H in water (O) 118.6; formed C-O in methanol (CO) 91.8, C-H in CCCC[N+](C)(C)[O-] 98.5; ΔH 206.7 - 190.3 = 16.4 kcal/mol

CS(=O)COC(=O)Cc1ccc(N)cc1 + hydrogen bromide (Br) -> Nc1ccc(CBr)cc1 + CS(=O)COC=O; broken C-C in CS(=O)COC(=O)Cc1ccc(N)cc1 82.7, Br-H in hydrogen bromide (Br) 87.2; formed C-Br in Nc1ccc(CBr)cc1 58.3, C-H in CS(=O)COC=O 99.0; ΔH 169.9 - 157.3 = 12.6 kcal/mol

COC(=O)COC(=O)NCS + water (O) -> O=C(NCS)OCO + methyl formate (COC=O); broken C-C in COC(=O)COC(=O)NCS 91.2, O-H in water (O) 118.6; formed C-O in O=C(NCS)OCO 101.3, C-H in methyl formate (COC=O) 99.4; ΔH 209.8 - 200.7 = 9.1 kcal/mol

2-aminofuran (Nc1ccco1) + ammonia (N) -> Nc1ccc(N)o1 + hydrogen ([H][H]); broken C-H in 2-aminofuran (Nc1ccco1) 120.6, N-H in ammonia (N) 107.2; formed C-N in Nc1ccc(N)o1 110.3, H-H in hydrogen ([H][H]) 104.1; ΔH 227.8 - 214.4 = 13.4 kcal/mol